# Calculated isomers (isolated molecules, 298.15 K, ±0.8 kJ/mol)

## C6H11NO

isomer	enthalpy above the lowest of these (kJ/mol)
C1C[C@H]2COC[C@@H]2N1	56.8
C1C[C@H]2COC[C@H]2N1	0.0

## C8H12O

isomer	enthalpy above the lowest of these (kJ/mol)
C=CC[C@H]1CC[C@H]1C=O	4.4
C=CC[C@H]1CC[C@@H]1C=O	0.0